Bond dissociation enthalpy by substituent (calculated, isolated molecules, 298.15 K, from a machine-learned potential, ±0.5 kcal/mol):

substituent: molecule | product | bond dissociation enthalpy (kcal/mol)
- dihydroxyboryl: CN(C)C=C=CB(O)O | CN(C)[C]=C=CB(O)O + [H] | 87.4
- acetyl: CC(=O)C=C=CN(C)C | CC(=O)C=C=[C]N(C)C + [H] | 85.5
- hydroxymethyl: CN(C)C=C=CCO | CN(C)[C]=C=CCO + [H] | 90.2
- mercapto: CN(C)C=C=CS | CN(C)[C]=C=CS + [H] | 89.0
- difluoromethyl: CN(C)C=C=CC(F)F | CN(C)[C]=C=CC(F)F + [H] | 90.0
- H: C=C=CN(C)C | C=C=[C]N(C)C + [H] | 89.8
- 4-nitrophenyl: CN(C)C=C=Cc1ccc([N+](=O)[O-])cc1 | CN(C)[C]=C=Cc1ccc([N+](=O)[O-])cc1 + [H] | 83.5

- chloro: Cc1cc2cccc(Cl)c2[nH]1 | Cc1cc2[c]ccc(Cl)c2[nH]1 + [H] | 113.6
- phenyl: Cc1cc2cccc(-c3ccccc3)c2[nH]1 | Cc1cc2[c]ccc(-c3ccccc3)c2[nH]1 + [H] | 113.2
- vinyl: C=Cc1cccc2cc(C)[nH]c12 | C=Cc1cc[c]c2cc(C)[nH]c12 + [H] | 113.2
- H: Cc1cc2ccccc2[nH]1 | Cc1cc2[c]cccc2[nH]1 + [H] | 112.9
- cyano: Cc1cc2cccc(C#N)c2[nH]1 | Cc1cc2[c]ccc(C#N)c2[nH]1 + [H] | 113.3
- amino: Cc1cc2cccc(N)c2[nH]1 | Cc1cc2[c]ccc(N)c2[nH]1 + [H] | 113.7
- benzyl: Cc1cc2cccc(Cc3ccccc3)c2[nH]1 | Cc1cc2[c]ccc(Cc3ccccc3)c2[nH]1 + [H] | 113.1
- ethyl: CCc1cccc2cc(C)[nH]c12 | CCc1cc[c]c2cc(C)[nH]c12 + [H] | 113.1
- ethynyl: C#Cc1cccc2cc(C)[nH]c12 | C#Cc1cc[c]c2cc(C)[nH]c12 + [H] | 113.2
- mercapto: Cc1cc2cccc(S)c2[nH]1 | Cc1cc2[c]ccc(S)c2[nH]1 + [H] | 113.1
- carbamoyl: Cc1cc2cccc(C(N)=O)c2[nH]1 | Cc1cc2[c]ccc(C(N)=O)c2[nH]1 + [H] | 112.9
- hydroxymethyl: Cc1cc2cccc(CO)c2[nH]1 | Cc1cc2[c]ccc(CO)c2[nH]1 + [H] | 113.0
- tert-butyl: Cc1cc2cccc(C(C)(C)C)c2[nH]1 | Cc1cc2[c]ccc(C(C)(C)C)c2[nH]1 + [H] | 113.2
- isopropyl: Cc1cc2cccc(C(C)C)c2[nH]1 | Cc1cc2[c]ccc(C(C)C)c2[nH]1 + [H] | 113.1
- dimethylamino: Cc1cc2cccc(N(C)C)c2[nH]1 | Cc1cc2[c]ccc(N(C)C)c2[nH]1 + [H] | 113.5
- acetoxy: CC(=O)Oc1cccc2cc(C)[nH]c12 | CC(=O)Oc1cc[c]c2cc(C)[nH]c12 + [H] | 113.6
- acetamido: CC(=O)Nc1cccc2cc(C)[nH]c12 | CC(=O)Nc1cc[c]c2cc(C)[nH]c12 + [H] | 113.6
- carboxy: Cc1cc2cccc(C(=O)O)c2[nH]1 | Cc1cc2[c]ccc(C(=O)O)c2[nH]1 + [H] | 112.9
- trifluoromethyl: Cc1cc2cccc(C(F)(F)F)c2[nH]1 | Cc1cc2[c]ccc(C(F)(F)F)c2[nH]1 + [H] | 113.3
- nitro: Cc1cc2cccc([N+](=O)[O-])c2[nH]1 | Cc1cc2[c]ccc([N+](=O)[O-])c2[nH]1 + [H] | 113.4

- cyclopropyl: c1ccc(-c2ccc3nc(C4CC4)[nH]c3c2)cc1 | c1ccc(-c2ccc3c(c2)[N]C(C2CC2)=N3)cc1 + [H] | 94.9
- H: c1ccc(-c2ccc3nc[nH]c3c2)cc1 | C1=Nc2ccc(-c3ccccc3)cc2[N]1 + [H] | 100.3
- hydroxy: Oc1nc2ccc(-c3ccccc3)cc2[nH]1 | OC1=Nc2ccc(-c3ccccc3)cc2[N]1 + [H] | 92.8
- dimethylamino: CN(C)c1nc2ccc(-c3ccccc3)cc2[nH]1 | CN(C)C1=Nc2ccc(-c3ccccc3)cc2[N]1 + [H] | 82.4
- fluoro: Fc1nc2ccc(-c3ccccc3)cc2[nH]1 | FC1=Nc2ccc(-c3ccccc3)cc2[N]1 + [H] | 93.3
- vinyl: C=Cc1nc2ccc(-c3ccccc3)cc2[nH]1 | C=CC1=Nc2ccc(-c3ccccc3)cc2[N]1 + [H] | 94.6
- chloro: Clc1nc2ccc(-c3ccccc3)cc2[nH]1 | ClC1=Nc2ccc(-c3ccccc3)cc2[N]1 + [H] | 95.5
- ethyl: CCc1nc2ccc(-c3ccccc3)cc2[nH]1 | CCC1=Nc2ccc(-c3ccccc3)cc2[N]1 + [H] | 96.2
- nitro: O=[N+]([O-])c1nc2ccc(-c3ccccc3)cc2[nH]1 | O=[N+]([O-])C1=Nc2ccc(-c3ccccc3)cc2[N]1 + [H] | 100.3
- formyl: O=Cc1nc2ccc(-c3ccccc3)cc2[nH]1 | O=CC1=Nc2ccc(-c3ccccc3)cc2[N]1 + [H] | 105.1
- ethynyl: C#Cc1nc2ccc(-c3ccccc3)cc2[nH]1 | C#CC1=Nc2ccc(-c3ccccc3)cc2[N]1 + [H] | 97.4
- amino: Nc1nc2ccc(-c3ccccc3)cc2[nH]1 | NC1=Nc2ccc(-c3ccccc3)cc2[N]1 + [H] | 86.2
- isopropyl: CC(C)c1nc2ccc(-c3ccccc3)cc2[nH]1 | CC(C)C1=Nc2ccc(-c3ccccc3)cc2[N]1 + [H] | 96.2
- methoxy: COc1nc2ccc(-c3ccccc3)cc2[nH]1 | COC1=Nc2ccc(-c3ccccc3)cc2[N]1 + [H] | 92.4
- methylthio: CSc1nc2ccc(-c3ccccc3)cc2[nH]1 | CSC1=Nc2ccc(-c3ccccc3)cc2[N]1 + [H] | 92.5
- hydroxymethyl: OCc1nc2ccc(-c3ccccc3)cc2[nH]1 | OCC1=Nc2ccc(-c3ccccc3)cc2[N]1 + [H] | 97.9
- acetyl: CC(=O)c1nc2ccc(-c3ccccc3)cc2[nH]1 | CC(=O)C1=Nc2ccc(-c3ccccc3)cc2[N]1 + [H] | 103.6
- mercapto: Sc1nc2ccc(-c3ccccc3)cc2[nH]1 | SC1=Nc2ccc(-c3ccccc3)cc2[N]1 + [H] | 92.2
- carbamoyl: NC(=O)c1nc2ccc(-c3ccccc3)cc2[nH]1 | NC(=O)C1=Nc2ccc(-c3ccccc3)cc2[N]1 + [H] | 106.6
- cyano: N#Cc1nc2ccc(-c3ccccc3)cc2[nH]1 | N#CC1=Nc2ccc(-c3ccccc3)cc2[N]1 + [H] | 100.3